A relaxed molecule: calculated positions (Å); atoms in no particular order

atom,x (Å),y (Å),z (Å)
C1,2.974,-1.157,-0.070
H2,0.632,3.299,1.405
N3,0.445,1.397,0.599
H4,2.386,-1.972,-0.466
H5,3.067,0.781,0.700
H6,1.999,2.818,0.400
H7,-3.689,0.421,-0.305
H8,4.040,-1.314,0.010
H9,0.194,-1.691,0.289
O10,-2.038,-2.293,-1.152
H11,1.814,2.150,2.029
H12,-4.273,-1.238,-0.064
C13,0.088,-0.784,-0.312
C14,0.987,0.297,0.236
C15,2.426,0.002,0.311
C16,1.274,2.467,1.135
H17,-4.081,-0.611,-1.695
C18,-3.661,-0.594,-0.692
C19,-2.265,-1.164,-0.745
H20,0.406,-1.049,-1.323
N21,-1.279,-0.347,-0.315
H22,-1.448,0.585,0.027

Bonds of each atom but hydrogen, with their lengths:
C1: H4 1.080, H8 1.080, C15 1.337
N3: C14 1.279, C16 1.456
O10: C19 1.221
C13: H9 1.093, C14 1.509, H20 1.092, N21 1.435
C14: N3 1.279, C13 1.509, C15 1.471
C15: C1 1.337, H5 1.081, C14 1.471
C16: H2 1.085, N3 1.456, H6 1.090, H11 1.091
C18: H7 1.087, H12 1.088, H17 1.088, C19 1.509
C19: O10 1.221, C18 1.509, N21 1.351
N21: C13 1.435, C19 1.351, H22 1.007

Double bonds: C1=C15, N3=C14, O10=C19

SMILES: C=C/C(CNC(C)=O)=N\C

Atoms in the order of the SMILES: C1, C15, C14, C13, N21, C19, C18, O10, N3, C16